A distorted molecule, calculated positions (Å), relaxed positions (Å), forces (kcal/mol/Å, ±0.2) and work on the way back, half of force times distance (kcal/mol). Atoms in the order of the SMILES, hydrogens last

## CSC1=C[C@H](S)C1

Positions:
C1 -2.481 0.435 1.054
S2 -1.929 -0.881 -0.040
C3 -0.251 -0.490 -0.102
C4 0.545 0.461 0.430
C5 1.881 -0.167 -0.103
S6 2.761 0.932 -1.297
C7 0.870 -1.204 -0.828
H8 -1.998 0.346 2.025
H9 -3.556 0.327 1.170
H10 -2.260 1.406 0.615
H11 0.384 1.314 1.069
H12 2.519 -0.523 0.518
H13 1.715 1.382 -2.003
H14 0.826 -1.157 -1.913
H15 1.062 -2.229 -0.509

Relaxed positions:
C1 -2.481 0.435 1.054
S2 -1.929 -0.881 -0.040
C3 -0.251 -0.490 -0.102
C4 0.545 0.461 0.430
C5 1.794 -0.118 -0.188
S6 2.761 0.932 -1.297
C7 0.870 -1.204 -0.828
H8 -1.998 0.346 2.025
H9 -3.556 0.327 1.170
H10 -2.260 1.406 0.615
H11 0.384 1.314 1.069
H12 2.519 -0.523 0.518
H13 1.715 1.382 -2.003
H14 0.826 -1.157 -1.913
H15 1.062 -2.229 -0.509

Forces:
C1 -0.4 0.7 0.1
S2 0.4 1.1 -2.3
C3 13.9 4.4 -0.8
C4 24.9 -13.3 6.8
C5 -156.5 76.3 -133.1
S6 10.4 -5.9 10.1
C7 17.5 -5.6 20.5
H8 0.2 0.0 -0.2
H9 0.5 -0.2 -0.1
H10 -0.2 -0.3 0.2
H11 -1.4 1.0 1.1
H12 94.6 -53.8 93.1
H13 -3.8 -5.0 5.7
H14 4.3 3.4 1.1
H15 -4.5 -2.9 -2.2

Work:
C1 0.0
S2 0.0
C3 0.0
C4 0.0
C5 14.3
S6 0.0
C7 0.0
H8 0.0
H9 0.0
H10 0.0
H11 0.0
H12 0.0
H13 0.0
H14 0.0
H15 0.0

Sum of the work: 14.3 kcal/mol. Energy above the relaxed shape: 13.1 kcal/mol